Calculated bond strengths of C#CCC(=O)CC(F)(F)F (isolated molecules, 298.15 K, ±2 kJ/mol)

{"bond": "C-C", "radicals_formed": "C#C[CH2] + O=[C]CC(F)(F)F", "bond_dissociation_enthalpy_kj_per_mol": 301}
{"bond": "C-H", "radicals_formed": "C#C[CH]C(=O)CC(F)(F)F + [H]", "bond_dissociation_enthalpy_kj_per_mol": 351}
{"bond": "C-C", "radicals_formed": "C#CC[C]=O + [CH2]C(F)(F)F", "bond_dissociation_enthalpy_kj_per_mol": 353}
{"bond": "C-C", "radicals_formed": "C#CCC([CH2])=O + F[C](F)F", "bond_dissociation_enthalpy_kj_per_mol": 381}
{"bond": "C-H", "radicals_formed": "C#CCC(=O)[CH]C(F)(F)F + [H]", "bond_dissociation_enthalpy_kj_per_mol": 410}
{"bond": "C-C", "radicals_formed": "[C]#C + [CH2]C(=O)CC(F)(F)F", "bond_dissociation_enthalpy_kj_per_mol": 491}
{"bond": "C-F", "radicals_formed": "C#CCC(=O)C[C](F)F + [F]", "bond_dissociation_enthalpy_kj_per_mol": 528}
{"bond": "C-H", "radicals_formed": "[C]#CCC(=O)CC(F)(F)F + [H]", "bond_dissociation_enthalpy_kj_per_mol": 560}